Conformers of C=CC/C=C(/C)c1ccccc1, computed (isolated molecules, atoms numbered as in the SMILES, hydrogens last, machine-learned potential, ±0.1 kcal/mol):

conformer: shape | ΔE (kcal/mol)
1: C1-C2-C3-C4 -9°; C2-C3-C4-C5 110°; C4-C5-C7-C8 -52° | 0.00
2: C1-C2-C3-C4 126°; C2-C3-C4-C5 -112°; C4-C5-C7-C8 -126° | 0.59
3: C1-C2-C3-C4 -118°; C2-C3-C4-C5 -115°; C4-C5-C7-C8 -123° | 0.67
4: C1-C2-C3-C4 119°; C2-C3-C4-C5 -106°; C4-C5-C7-C8 -81° | 1.39